Electron affinities of radicals (calculated, isolated molecules, 298.15 K, ±0.5 kcal/mol)

| radical | anion | electron affinity (kcal/mol) |
| --- | --- | --- |
| C=C[CH]C(=O)C=CCC(C)C | C=C[CH-]C(=O)C=CCC(C)C | 45.4 |
| C=C[CH]C(=O)C=CCC(C)(C)C | C=C[CH-]C(=O)C=CCC(C)(C)C | 47.4 |
| C=C[CH]C(=O)C=CCC(C)=O | C=C[CH-]C(=O)C=CCC(C)=O | 49.0 |
| [CH2]C(=O)CC=CC(=O)CC=C | C=CCC(=O)C=CCC([CH2-])=O | 51.2 |
| C=CCC(=O)C=C[CH]C(C)=O | C=CCC(=O)C=C[CH-]C(C)=O | 61.4 |